Computed bonds broken and formed (gas phase, 298.15 K, bond dissociation enthalpies in kcal/mol, ±0.6 kcal/mol)

C=CCc1ccc(OC)cc1 + BrBr → C=CC(Br)c1ccc(OC)cc1 + Br; broken C-H in C=CCc1ccc(OC)cc1 77.9, Br-Br in BrBr 46.0; formed C-Br in C=CC(Br)c1ccc(OC)cc1 48.6, H-Br in Br 87.2; ΔH 123.9 - 135.8 = -11.9 kcal/mol